**Calculated torsional energies (gas phase, the rest relaxed at each angle, atoms numbered as in the SMILES, hydrogens last, from a machine-learned potential, ±0.1 kcal/mol)**

CC#C[SiH2]Cc1ccc(Cl)cc1:

| Si4-C5-C6-C7 angle (degrees) | relative energy (kcal/mol) |
| --- | --- |
| 0 | 2.5 |
| 15 | 2.4 |
| 30 | 2.0 |
| 45 | 1.4 |
| 60 | 0.7 |
| 75 | 0.2 |
| 90 | 0.0 |
| 105 | 0.2 |
| 120 | 0.8 |
| 135 | 1.4 |
| 150 | 2.0 |
| 165 | 2.4 |
| 180 | 2.5 |
| 195 | 2.4 |
| 210 | 2.0 |
| 225 | 1.4 |
| 240 | 0.8 |
| 255 | 0.2 |
| 270 | 0.0 |
| 285 | 0.2 |
| 300 | 0.7 |
| 315 | 1.4 |
| 330 | 2.0 |
| 345 | 2.4 |

C[C@@H](F)CF:

| C1-C2-C4-F5 angle (degrees) | relative energy (kcal/mol) |
| --- | --- |
| 0 | 3.1 |
| 15 | 3.0 |
| 30 | 2.0 |
| 45 | 0.8 |
| 60 | 0.0 |
| 75 | 0.2 |
| 90 | 1.1 |
| 105 | 2.2 |
| 120 | 2.7 |
| 135 | 2.1 |
| 150 | 1.0 |
| 165 | 0.1 |
| 180 | 0.1 |
| 195 | 1.3 |
| 210 | 3.4 |
| 225 | 5.7 |
| 240 | 6.9 |
| 255 | 6.2 |
| 270 | 4.0 |
| 285 | 1.7 |
| 300 | 0.2 |
| 315 | 0.0 |
| 330 | 0.8 |
| 345 | 2.2 |

C#C[C@@H]1CCC=C1c1ccc(OC)cc1:

| C6-C7-C8-C9 angle (degrees) | relative energy (kcal/mol) |
| --- | --- |
| 0 | 0.2 |
| 15 | 0.0 |
| 30 | 0.3 |
| 45 | 1.0 |
| 60 | 2.0 |
| 75 | 2.7 |
| 90 | 3.0 |
| 105 | 2.8 |
| 120 | 2.2 |
| 135 | 1.5 |
| 150 | 1.0 |
| 165 | 0.8 |
| 180 | 0.5 |
| 195 | 0.3 |
| 210 | 0.5 |
| 225 | 1.1 |
| 240 | 2.0 |
| 255 | 2.7 |
| 270 | 3.1 |
| 285 | 2.9 |
| 300 | 2.3 |
| 315 | 1.5 |
| 330 | 0.9 |
| 345 | 0.5 |

BrC[C@@H]1CO1:

| Br1-C2-C3-C4 angle (degrees) | relative energy (kcal/mol) |
| --- | --- |
| 0 | 2.2 |
| 15 | 1.6 |
| 30 | 1.6 |
| 45 | 2.5 |
| 60 | 3.9 |
| 75 | 5.2 |
| 90 | 5.4 |
| 105 | 4.1 |
| 120 | 2.3 |
| 135 | 1.0 |
| 150 | 0.7 |
| 165 | 1.2 |
| 180 | 2.3 |
| 195 | 3.4 |
| 210 | 3.4 |
| 225 | 2.4 |
| 240 | 1.1 |
| 255 | 0.2 |
| 270 | 0.0 |
| 285 | 0.5 |
| 300 | 1.7 |
| 315 | 2.9 |
| 330 | 3.3 |
| 345 | 3.0 |